Computed positions (Å), relaxed molecules. Atoms in the order of the SMILES, hydrogens last

atom x y z
C1 -0.275 -1.797 2.408
O2 -1.609 -1.967 1.952
O3 -1.763 -1.079 0.829
C4 -1.475 -1.725 -0.328
O5 -1.119 -2.860 -0.432
C6 -1.707 -0.790 -1.507
O7 -1.518 0.572 -1.221
C8 -0.249 0.965 -0.891
C9 0.863 0.130 -0.918
C10 2.107 0.645 -0.551
C11 2.245 1.968 -0.165
C12 1.122 2.795 -0.148
C13 -0.119 2.300 -0.507
H14 0.437 -2.148 1.662
H15 -0.220 -2.421 3.297
H16 -0.086 -0.756 2.663
H17 -1.071 -1.138 -2.321
H18 -2.748 -0.891 -1.808
H19 0.789 -0.905 -1.217
H20 2.969 -0.007 -0.572
H21 3.213 2.356 0.118
H22 1.216 3.829 0.150
H23 -1.002 2.923 -0.494

SMILES: COOC(=O)COc1ccccc1

atom x y z
C1 1.187 -3.454 1.233
C2 0.735 -2.341 0.334
C3 -0.325 -2.529 -0.556
C4 -0.734 -1.513 -1.407
C5 -0.110 -0.262 -1.377
C6 -0.584 0.820 -2.249
C7 -0.665 2.118 -1.924
C8 -0.379 2.706 -0.586
O9 0.322 3.693 -0.486
C10 -1.076 2.116 0.624
C11 -0.274 2.339 1.886
Cl12 -1.150 1.693 3.302
C13 0.968 -0.080 -0.507
C14 1.378 -1.104 0.339
H15 1.807 -4.166 0.687
H16 0.337 -4.000 1.639
H17 1.775 -3.070 2.065
H18 -0.835 -3.482 -0.579
H19 -1.560 -1.679 -2.086
H20 -0.864 0.531 -3.257
H21 -0.921 2.844 -2.686
H22 -2.040 2.627 0.703
H23 -1.288 1.059 0.479
H24 0.678 1.819 1.843
H25 -0.096 3.393 2.067
H26 1.500 0.862 -0.508
H27 2.213 -0.942 1.007

SMILES: Cc1ccc(/C=C\C(=O)CCCl)cc1